Calculated conformers of C[C@@](Cl)(CBr)[C@H]1[C@@H](S(N)(=O)=O)[C@@]2([C@@H](N)O)CC[C@]12C(N)=O (gas phase, atoms numbered as in the SMILES, hydrogens last, machine-learned potential, ±0.004 eV)

{"conformer": "1", "shape": "C1-C2-C4-Br5 -55°; C1-C2-C6-C7 -54°; C6-C7-S8-N9 50°; C7-S8-N9-H29 -169°; C7-C12-C13-N14 -40°; hydrogen bond N9-H···O21 1.94 Å; hydrogen bond O15-H···O11 2.28 Å", "delta_e_ev": 0.000}
{"conformer": "2", "shape": "C1-C2-C4-Br5 -58°; C1-C2-C6-C7 -68°; C6-C7-S8-N9 111°; C7-S8-N9-H29 145°; C7-C12-C13-N14 81°; hydrogen bond N9-H···O21 1.99 Å", "delta_e_ev": 0.005}
{"conformer": "3", "shape": "C1-C2-C4-Br5 -61°; C1-C2-C6-C7 179°; C6-C7-S8-N9 -61°; C7-S8-N9-H29 151°; C7-C12-C13-N14 -40°; hydrogen bond O15-H···O10 2.16 Å; hydrogen bond N20-H···O11 1.85 Å", "delta_e_ev": 0.083}
{"conformer": "4", "shape": "C1-C2-C4-Br5 66°; C1-C2-C6-C7 64°; C6-C7-S8-N9 66°; C7-S8-N9-H29 144°; C7-C12-C13-N14 85°", "delta_e_ev": 0.128}
{"conformer": "5", "shape": "C1-C2-C4-Br5 -57°; C1-C2-C6-C7 -66°; C6-C7-S8-N9 109°; C7-S8-N9-H29 -84°; C7-C12-C13-N14 161°; hydrogen bond N9-H···O21 1.99 Å", "delta_e_ev": 0.223}